Calculated geometry (gas phase, Å, at the energy minimum):

44
C18H21NO3S
H 1.1492 -0.9377 3.0332
H -3.4744 -2.2408 -0.8124
C -1.8706 -0.2623 2.8443
H -1.6322 0.5858 2.2160
H 2.8426 0.5024 3.9845
C 1.5089 -0.1026 2.4513
C 4.0476 2.6830 2.9149
C -0.0246 -0.6531 0.5364
H -3.0284 -0.9150 0.2579
C -0.9953 -2.6208 -1.9572
H -0.7798 2.6151 -4.1149
H -2.7385 0.3719 -2.0825
H -2.2748 -2.5109 0.4083
H -1.6070 -2.3301 3.2062
C -1.3796 -1.4746 2.5824
C 2.4706 0.7108 2.9893
H -1.8511 1.3236 -3.9911
C -2.4546 -0.6273 -2.4135
S 0.2343 0.8590 -3.2886
C 1.1676 1.3725 -0.9152
H -0.3017 -2.3777 -2.7580
H -3.3695 -1.1967 -2.5692
H 1.6605 2.1288 -1.5061
C 1.0023 0.1383 1.1441
H 4.8961 2.0876 3.2519
N -1.0776 1.8164 -3.5728
H 3.6426 3.1970 3.7871
C -0.4755 -1.7747 1.4451
H -1.9525 -0.5856 -3.3713
C 1.5607 1.2081 0.4224
H -0.4699 -3.1887 -1.1903
C 2.5490 2.0399 1.0042
H 2.9524 2.8528 0.4129
C -0.4699 -0.4681 -0.7729
C -1.6080 -1.3498 -1.3535
H -1.7918 -3.2454 -2.3668
H 4.4124 3.4336 2.2173
O -0.0147 -2.8923 1.3117
C 3.0044 1.8143 2.2767
O 0.1148 -0.3909 -3.9667
H -2.5174 -0.0921 3.6925
O 1.3457 1.7099 -3.5777
C -2.6404 -1.7704 -0.2932
C 0.2384 0.5570 -1.5165
SMILES: C=CC(=O)c1c(C(C)(C)C)c(S(N)(=O)=O)cc2cc(C)ccc12

28
C12H13ClOS
C 2.2629 0.7063 -2.4743
C 0.8424 0.9884 0.0785
H -3.3320 -2.6433 -0.6049
H -3.1466 -1.0764 -1.3994
O 3.0076 0.8049 1.0103
C 2.9599 0.6862 -1.3362
H -1.7641 -2.1649 -1.2593
C 2.3391 0.8180 -0.0049
S 0.7940 -1.7289 0.3749
C 0.0238 -0.1292 0.2882
C -1.9068 1.2968 0.3000
C -2.2844 -1.1632 0.5865
H 1.9550 -0.9217 2.3248
C 1.2625 -1.7346 2.1226
H 1.1872 0.8202 -2.4723
C -2.6562 -1.8017 -0.7507
C -1.3664 0.0138 0.4037
H 2.7535 0.6092 -3.4315
C 0.2644 2.2481 -0.0185
H -1.5387 3.3997 0.0151
C -1.1095 2.4118 0.0917
H 4.0357 0.5730 -1.3241
H 1.7487 -2.6900 2.3057
H -3.1874 -0.8237 1.0951
H 0.3786 -1.6521 2.7507
H -2.9780 1.4235 0.3890
H -1.8083 -1.9083 1.2222
Cl 1.2630 3.6380 -0.2829
SMILES: C=CC(=O)c1c(Cl)ccc(CC)c1SC

28
C11H11NO4S
H -3.3553 0.2229 3.2155
O 0.0236 3.3185 -2.5286
H -0.0206 -1.0902 1.4825
H 2.7171 -4.7947 0.8714
H -2.7927 3.3023 -2.1956
H -2.2193 1.6860 -2.7041
C 0.0579 1.3271 -0.8618
C -0.3443 0.6418 0.2938
C 1.8958 -2.9476 1.4263
C 1.9539 -2.3955 0.0466
C 1.6578 -0.3916 -1.3870
C 1.2818 -1.0862 -0.2358
C -1.4006 1.1376 1.1894
H 1.5120 -2.3262 2.2221
H 2.4240 -0.8102 -2.0226
C 1.0498 0.8130 -1.6957
H 2.3078 -4.5962 2.6730
N -2.0132 0.2962 1.9322
H 1.3295 1.3732 -2.5755
H -1.6448 2.1935 1.2185
C 2.3308 -4.1841 1.6755
C -2.3033 2.3844 -1.8764
S -0.6810 2.8635 -1.3686
O 2.5397 -2.9775 -0.8462
O -0.8069 3.7191 -0.2250
C 0.2937 -0.5670 0.5919
O -2.9599 0.9444 2.7206
H -2.8335 1.9434 -1.0363
SMILES: C=CC(=O)c1ccc(S(C)(=O)=O)c(/C=N/O)c1

38
C13H17N5OSSi
N 0.5882 -2.9777 -0.9489
H -1.4599 3.6204 2.1402
H -2.7896 2.0076 -1.5587
H -3.8858 1.2324 2.5062
Si -2.1880 1.6492 0.8129
C -2.1274 3.4533 1.2939
H 3.4490 -1.8850 -0.0079
C 3.5081 0.1071 -0.9630
C -0.5407 -1.2928 1.2367
H 0.1826 -2.0295 1.5806
C -0.4096 1.1211 0.4072
S -1.7779 -2.1294 0.2003
C -2.9638 0.7142 2.2338
C 0.4007 2.0847 -0.2079
H 5.4411 -2.7278 -1.1765
C 5.0769 -1.7251 -1.3408
H -3.1264 3.7794 1.5884
H -4.2299 1.7613 -0.5688
H -3.2379 -0.3107 1.9825
C -3.2038 1.4278 -0.7327
H -3.2301 0.3811 -1.0362
H 0.0255 3.0892 -0.3539
H 5.6029 -1.0913 -2.0411
C 3.9953 -1.2691 -0.7057
C -0.7403 -3.0959 -0.8075
H -1.8058 4.0991 0.4767
N -1.1631 -4.0873 -1.5631
O 4.1627 0.9300 -1.5736
H 2.3204 2.5061 -1.1223
C 2.1418 0.4852 -0.4595
C 0.1726 -0.1503 0.5649
C 1.6816 1.7808 -0.6417
N -0.0484 -4.5691 -2.1785
H -2.3279 0.7002 3.1202
H 1.2085 -2.2653 -0.5665
N 1.0030 -3.9174 -1.8210
N 1.4037 -0.4581 0.1357
H -1.1082 -0.9484 2.0959
SMILES: C=CC(=O)c1ccc([Si](C)(C)C)c(CSc2nnn[nH]2)n1

36
C10H17BBrClN4O2
N 1.9501 1.8654 0.5393
H -1.0306 -3.1305 2.0173
N 3.2122 0.1170 0.3491
C 3.2166 2.0869 0.9874
H -2.1371 0.3909 -3.7239
C 1.9752 0.6011 0.1457
C -0.7516 -2.1704 0.2474
C -1.4056 0.7619 -3.0202
C 0.8409 -0.2102 -0.4318
H -0.7753 1.5814 -3.3428
N 4.0239 1.0529 0.8934
B -1.1459 1.3561 0.4895
H -2.7365 2.1491 2.2669
H -4.1892 1.5384 1.3986
C -1.2956 0.2415 -1.7976
H 2.2245 -1.4904 -1.5424
H 3.5720 -0.8013 0.1648
H -0.7208 -2.4604 -0.8044
C 1.3592 -0.8536 -1.7316
O -2.4184 0.8713 0.6814
H 0.2613 2.5045 1.0647
H 0.5911 -1.4583 -2.2051
H -0.1232 -3.9803 0.9638
C -3.1897 1.3105 1.7504
H -1.9664 -0.5584 -1.5132
Br 0.3863 -0.7193 2.4013
O -0.6851 2.3656 1.2544
H 1.3645 -2.0380 0.5849
C -0.3375 0.7637 -0.7606
H -1.6255 -1.5372 0.3905
C 0.5092 -1.3605 0.5512
N -0.9273 -3.3710 1.0401
Cl -3.3762 -0.0002 2.9552
H 3.5443 3.0294 1.3879
H 0.1561 1.6298 -1.2133
H 1.6499 -0.0775 -2.4385
SMILES: C=C[C@@H](B(O)OCCl)[C@@](C)(c1ncn[nH]1)[C@@H](Br)CN